# Heats of reaction (calculated, isolated molecules, 298.15 K, machine-learned potential, ±0.6 kcal/mol)

reaction	type	heat of reaction (kcal/mol)
C=CCC(C)C=O + hydrogen chloride, Cl = CC(C=O)CCCCl	addition of hydrogen chloride to the C=C bond	-15.0
C=CCC(C)C=O + water, O = CC(C=O)CCCO	addition of water to the C=C bond	-9.2
C=CCC(C=O)C(=C)C + water, O = C=CCC(C(=C)C)C(O)O	hydration of the carbonyl group	-8.0
C=CCC(C=O)C(=C)C + bromine, BrBr = C=CCC(C=O)C(C)(Br)CBr	addition of bromine to the C=C bond	-26.8
C=CCCC(C=O)CC + water, O = C=CCCC(CC)C(O)O	hydration of the carbonyl group	-5.5
C=CCCC(C=O)CC + hydrogen peroxide, OO = C=CCCC(CC)C(=O)O + water, O	oxidation of the C(=O)-H group with hydrogen peroxide	-88.9
CC#CC(C)C=O + methane, C = ethane, CC + CC#CCC=O	exchange of groups with methane	4.3
CC#CC(C)C=O + hydroxylamine, NO = CC#CC(C)C=NO + water, O	oxime formation	-12.4
CC#CC(C=O)CBr + methanol, CO = CC#CC(CBr)C(O)OC	addition of methanol to the carbonyl group	-14.1
CC#CC(C=O)CBr + methane, C = C#CC(C=O)CBr + ethane, CC	exchange of groups with methane	7.8
CC#CC(C=O)CCF + hydrogen, [H][H] = CC=CC(C=O)CCF	hydrogenation of the C#C bond to C=C	-39.4
CC#CC(C=O)CCF + methane, C = CC#CC(C=O)CC + fluoromethane, CF	exchange of groups with methane	6.3
CC#CC(C=O)CS + chlorine, ClCl = CC#CC(C=O)C(S)Cl + hydrogen chloride, Cl	chlorination of a saturated carbon	-26.5
CC#CC(C=O)CS + chlorine, ClCl = O=CC(C#CCCl)CS + hydrogen chloride, Cl	chlorination of a saturated carbon	-23.4
CC#CCC(Cl)C=O + hydrogen cyanide, C#N = CC#CCC(Cl)C(O)C#N	addition of hydrogen cyanide to the carbonyl group	-16.2
CC#CCC(Cl)C=O + hydrogen peroxide, OO = CC#CCC(Cl)C(=O)O + water, O	oxidation of the C(=O)-H group with hydrogen peroxide	-86.5
CC#CCC(N)C=O + hydrogen cyanide, C#N = CC#CCC(N)C(O)C#N	addition of hydrogen cyanide to the carbonyl group	-16.9
CC#CCC(N)C=O + chlorine, ClCl = CC#CCC(N)(Cl)C=O + hydrogen chloride, Cl	chlorination of a saturated carbon	-33.8
CC#CCCC=O + chlorine, ClCl = CC#CC(Cl)CC=O + hydrogen chloride, Cl	chlorination of a saturated carbon	-26.1
CC#CCCC=O + hydroxylamine, NO = CC#CCCC=NO + water, O	oxime formation	-12.5
CC(=O)C(C)C=O + water, O = CC(C=O)C(C)(O)O	hydration of the carbonyl group	-7.1
CC(=O)C(C)C=O + hydrogen cyanide, C#N = CC(C=O)C(C)(O)C#N	addition of hydrogen cyanide to the carbonyl group	-12.2
CC(=O)C(C=O)CO + methane, C = CC(C=O)CO + acetaldehyde, CC=O	exchange of groups with methane	8.1
CC(=O)C(C=O)CO = C=C(C=O)C(C)=O + water, O	loss of water	7.7